# Calculated reaction thermochemistry (isolated molecules, 298.15 K, ±0.6 kcal/mol)

reaction,type,ΔH (kcal/mol),Gibbs energy of reaction (kcal/mol)
CCOc1nn[nH]n1 + ClCl -> ClCCOc1nn[nH]n1 + Cl,chlorination of a saturated carbon,-26.3,-25.7
CCOc1nn[nH]n1 + ClCl -> CC(Cl)Oc1nn[nH]n1 + Cl,chlorination of a saturated carbon,-30.7,-29.9
CCOc1nn[nH]n1 + C -> CC + COc1nn[nH]n1,exchange of groups with methane,6.0,5.3
CCOc1nnc(N)s1 + ClCl -> Nc1nnc(OCCCl)s1 + Cl,chlorination of a saturated carbon,-26.6,-25.6
CCOc1nnc(N)s1 + ClCl -> CC(Cl)Oc1nnc(N)s1 + Cl,chlorination of a saturated carbon,-30.3,-29.3
CCOc1nnc(N)s1 + C -> CC + COc1nnc(N)s1,exchange of groups with methane,6.0,5.3